## Vibrations of O=C(O)c1cc(Br)ccc1B(O)O, C7H6BBrO4 (computed, gas phase, harmonic)

Vibrational wavenumbers, cm⁻¹: 24, 59, 84, 129, 136, 142, 188, 230, 286, 340, 375, 408, 425, 505, 512, 544, 580, 588, 604, 640, 686, 719, 724, 803, 841, 846, 936, 985, 1008, 1034, 1084, 1109, 1136, 1149, 1209, 1275, 1299, 1362, 1379, 1424, 1433, 1520, 1593, 1635, 1806, 3175, 3209, 3218, 3782, 3850, 3893
Zero-point energy: 340 kJ/mol
Entropy at 298.15 K (vibrations below 60 cm^-1 counted as 60): 468.2 J/(mol K)
Rotational constants (GHz): 1.152, 0.295, 0.246